**Conformers of CC(C)c1ccc2c(OCCCO)cccc2c1, computed (gas phase, atoms numbered as in the SMILES, hydrogens last, ±0.4 kJ/mol)**

conformer	shape	energy above the lowest (kJ/mol)
1	C1-C2-C4-C5 134°; C7-C8-O9-C10 -176°; C8-O9-C10-C11 180°; O9-C10-C11-C12 64°; C10-C11-C12-O13 -72°	0.0
2	C1-C2-C4-C5 132°; C7-C8-O9-C10 92°; C8-O9-C10-C11 -174°; O9-C10-C11-C12 61°; C10-C11-C12-O13 -73°	8.9
3	C1-C2-C4-C5 -62°; C7-C8-O9-C10 179°; C8-O9-C10-C11 -178°; O9-C10-C11-C12 -179°; C10-C11-C12-O13 -66°	8.9
4	C1-C2-C4-C5 120°; C7-C8-O9-C10 -177°; C8-O9-C10-C11 79°; O9-C10-C11-C12 -176°; C10-C11-C12-O13 -59°	11.0
5	C1-C2-C4-C5 119°; C7-C8-O9-C10 -176°; C8-O9-C10-C11 79°; O9-C10-C11-C12 -175°; C10-C11-C12-O13 65°	11.1